Vibrations of CN(C)[C@H]1C[C@@H](C(C)(C)C)C(=O)O1, C10H19NO2 (computed, isolated molecules, harmonic)

Harmonic vibrations (cm^-1): 41, 58, 88, 104, 167, 202, 209, 229, 246, 254, 262, 274, 297, 319, 342, 371, 399, 414, 440, 485, 541, 550, 614, 647, 721, 784, 827, 870, 926, 952, 954, 964, 978, 1004, 1031, 1047, 1070, 1073, 1109, 1122, 1145, 1176, 1185, 1202, 1225, 1256, 1266, 1289, 1309, 1321, 1339, 1370, 1373, 1402, 1403, 1430, 1441, 1447, 1483, 1486, 1491, 1493, 1498, 1500, 1510, 1514, 1516, 1516, 1529, 1530, 1828, 2997, 3005, 3006, 3024, 3028, 3033, 3059, 3087, 3088, 3095, 3100, 3101, 3102, 3108, 3124, 3128, 3137, 3143, 3147
Zero-point energy: 747.5 kJ/mol
Entropy at 298.15 K (vibrations below 60 cm^-1 counted as 60): 489.3 J/(mol K)
Rotational constants (GHz): 1.516, 0.493, 0.444